# Conformers, calculated (isolated molecules, atoms numbered as in the SMILES, hydrogens last, ±0.1 kcal/mol)

## CC(=O)N/C=C/C=C\C(N)=O

conformer: shape, ΔE (kcal/mol)
1: C1-C2-N4-C5 179°; C2-N4-C5-C6 180°; C5-C6-C7-C8 -180°; C7-C8-C9-N10 -180°; C8-C9-N10-H20 -176°, 0.00
2: C1-C2-N4-C5 0°; C2-N4-C5-C6 180°; C5-C6-C7-C8 -180°; C7-C8-C9-N10 -180°; C8-C9-N10-H20 -2°, 1.69
3: C1-C2-N4-C5 -180°; C2-N4-C5-C6 180°; C5-C6-C7-C8 178°; C7-C8-C9-N10 -37°; C8-C9-N10-H20 -24°, 3.28
4: C1-C2-N4-C5 0°; C2-N4-C5-C6 0°; C5-C6-C7-C8 -180°; C7-C8-C9-N10 179°; C8-C9-N10-H20 -3°, 4.12

## CC(=O)N/C=C\C=C/C(N)=O

1: C1-C2-N4-C5 173°; C2-N4-C5-C6 172°; C5-C6-C7-C8 35°; C7-C8-C9-N10 172°; C8-C9-N10-H20 -7°; hydrogen bond N4-H···O11 1.72 Å, 0.00
2: C1-C2-N4-C5 169°; C2-N4-C5-C6 174°; C5-C6-C7-C8 34°; C7-C8-C9-N10 172°; C8-C9-N10-H20 -7°; hydrogen bond N4-H···O11 1.72 Å, 0.05
3: C1-C2-N4-C5 -180°; C2-N4-C5-C6 -175°; C5-C6-C7-C8 44°; C7-C8-C9-N10 59°; C8-C9-N10-H20 -12°, 0.08
4: C1-C2-N4-C5 178°; C2-N4-C5-C6 -179°; C5-C6-C7-C8 -180°; C7-C8-C9-N10 180°; C8-C9-N10-H20 180°, 0.13
5: C1-C2-N4-C5 177°; C2-N4-C5-C6 -177°; C5-C6-C7-C8 44°; C7-C8-C9-N10 58°; C8-C9-N10-H20 -172°, 0.43

## CC(=O)N/C=C\C=C\C(N)=O

1: C1-C2-N4-C5 178°; C2-N4-C5-C6 -180°; C5-C6-C7-C8 -180°; C7-C8-C9-N10 180°; C8-C9-N10-H20 -178°, 0.00
2: C1-C2-N4-C5 0°; C2-N4-C5-C6 -180°; C5-C6-C7-C8 -180°; C7-C8-C9-N10 -180°; C8-C9-N10-H20 -178°, 2.02
3: C1-C2-N4-C5 -180°; C2-N4-C5-C6 179°; C5-C6-C7-C8 174°; C7-C8-C9-N10 -25°; C8-C9-N10-H20 -172°, 2.84
4: C1-C2-N4-C5 176°; C2-N4-C5-C6 -178°; C5-C6-C7-C8 -36°; C7-C8-C9-N10 174°; C8-C9-N10-H20 -16°, 2.95
5: C1-C2-N4-C5 0°; C2-N4-C5-C6 -179°; C5-C6-C7-C8 -177°; C7-C8-C9-N10 22°; C8-C9-N10-H20 27°, 4.01

## CCCO/C=C\CCl

1: C1-C2-C3-O4 -57°; C2-C3-O4-C5 -71°; C3-O4-C5-C6 154°; C5-C6-C7-Cl8 -110°, 0.00
2: C1-C2-C3-O4 -62°; C2-C3-O4-C5 -177°; C3-O4-C5-C6 -165°; C5-C6-C7-Cl8 113°, 0.41
3: C1-C2-C3-O4 -63°; C2-C3-O4-C5 175°; C3-O4-C5-C6 166°; C5-C6-C7-Cl8 -115°, 0.42
4: C1-C2-C3-O4 -179°; C2-C3-O4-C5 -76°; C3-O4-C5-C6 160°; C5-C6-C7-Cl8 -113°, 0.57
5: C1-C2-C3-O4 -179°; C2-C3-O4-C5 -176°; C3-O4-C5-C6 -167°; C5-C6-C7-Cl8 114°, 0.59

## CC(=O)N[C@H]1C[C@H](Cc2ccccc2)CO1

1: C1-C2-N4-C5 171°; C2-N4-C5-C6 79°; C6-C7-C8-C9 -179°; C7-C8-C9-C10 -77°, 0.00
2: C1-C2-N4-C5 173°; C2-N4-C5-C6 81°; C6-C7-C8-C9 67°; C7-C8-C9-C10 -97°, 0.26
3: C1-C2-N4-C5 171°; C2-N4-C5-C6 70°; C6-C7-C8-C9 -176°; C7-C8-C9-C10 -78°, 0.72
4: C1-C2-N4-C5 -170°; C2-N4-C5-C6 -60°; C6-C7-C8-C9 65°; C7-C8-C9-C10 -105°, 0.76
5: C1-C2-N4-C5 170°; C2-N4-C5-C6 80°; C6-C7-C8-C9 -58°; C7-C8-C9-C10 -92°, 0.92

## CC(=O)N[C@H]1C[C@@H](Cc2ccccc2)CO1

1: C1-C2-N4-C5 175°; C2-N4-C5-C6 135°; C6-C7-C8-C9 48°; C7-C8-C9-C10 81°, 0.00
2: C1-C2-N4-C5 -172°; C2-N4-C5-C6 -58°; C6-C7-C8-C9 -62°; C7-C8-C9-C10 -76°, 0.43
3: C1-C2-N4-C5 -171°; C2-N4-C5-C6 -52°; C6-C7-C8-C9 177°; C7-C8-C9-C10 -100°, 0.45
4: C1-C2-N4-C5 171°; C2-N4-C5-C6 79°; C6-C7-C8-C9 -64°; C7-C8-C9-C10 97°, 0.75
5: C1-C2-N4-C5 172°; C2-N4-C5-C6 76°; C6-C7-C8-C9 177°; C7-C8-C9-C10 78°, 1.07